Conformers, computed (gas phase, atoms numbered as in the SMILES, hydrogens last, ±0.004 eV)

**CP(C)[C@@H](O)/C=C\c1ccncc1**

conformer,shape,energy above the lowest (eV)
1,C1-P2-C4-O5 47°; P2-C4-O5-H21 -179°; P2-C4-C6-C7 102°; C6-C7-C8-C9 143°,0.000
2,C1-P2-C4-O5 177°; P2-C4-O5-H21 -44°; P2-C4-C6-C7 101°; C6-C7-C8-C9 51°,0.035
3,C1-P2-C4-O5 46°; P2-C4-O5-H21 -64°; P2-C4-C6-C7 97°; C6-C7-C8-C9 143°,0.036
4,C1-P2-C4-O5 170°; P2-C4-O5-H21 56°; P2-C4-C6-C7 110°; C6-C7-C8-C9 52°,0.050

**CP(C)/C=C/[C@@H](O)Br**

conformer,shape,energy above the lowest (eV)
1,C1-P2-C4-C5 126°; C4-C5-C6-O7 -2°; C5-C6-O7-H18 -179°,0.000
2,C1-P2-C4-C5 134°; C4-C5-C6-O7 133°; C5-C6-O7-H18 179°,0.015
3,C1-P2-C4-C5 -131°; C4-C5-C6-O7 -129°; C5-C6-O7-H18 53°,0.058
4,C1-P2-C4-C5 -51°; C4-C5-C6-O7 132°; C5-C6-O7-H18 179°,0.127

18
CP(C)/C=C/[C@@H](O)Br conformer 1, 0.000 eV
C -1.020 0.346 2.258
P -0.857 1.217 0.647
C 0.572 2.296 1.065
C 0.026 -0.077 -0.271
C -0.430 -0.529 -1.441
C 0.235 -1.594 -2.233
O 1.398 -2.019 -1.634
Br -1.061 -3.110 -2.410
H -1.393 1.046 3.005
H -1.740 -0.465 2.161
H -0.067 -0.062 2.599
H 0.252 3.044 1.790
H 1.402 1.728 1.487
H 0.913 2.815 0.171
H 0.936 -0.504 0.143
H -1.337 -0.129 -1.877
H 0.372 -1.308 -3.273
H 1.799 -2.695 -2.187

18
CP(C)/C=C/[C@@H](O)Br conformer 2, 0.015 eV
C -1.965 1.628 -0.552
P -1.585 0.049 0.309
C -2.073 -1.114 -1.030
C 0.211 0.015 0.048
C 1.065 -0.265 1.036
C 2.533 -0.320 0.839
O 3.160 0.392 1.839
Br 3.097 -2.236 0.908
H -3.045 1.719 -0.665
H -1.614 2.467 0.047
H -1.503 1.676 -1.540
H -3.157 -1.096 -1.140
H -1.616 -0.852 -1.985
H -1.776 -2.126 -0.758
H 0.602 0.210 -0.950
H 0.720 -0.466 2.044
H 2.834 -0.021 -0.162
H 4.111 0.339 1.712

18
CP(C)/C=C/[C@@H](O)Br conformer 3, 0.058 eV
C -0.148 -2.194 -1.138
P 0.674 -1.372 0.286
C -0.439 -1.969 1.623
C -0.028 0.293 0.078
C 0.746 1.379 0.092
C 0.341 2.813 -0.066
O 1.086 3.459 -1.038
Br -1.592 3.016 -0.424
H 0.004 -3.271 -1.061
H 0.303 -1.854 -2.069
H -1.219 -1.990 -1.164
H -0.281 -3.038 1.764
H -1.490 -1.794 1.388
H -0.193 -1.464 2.555
H -1.101 0.403 -0.056
H 1.820 1.272 0.224
H 0.481 3.370 0.855
H 1.037 2.942 -1.847

18
CP(C)/C=C/[C@@H](O)Br conformer 4, 0.127 eV
C -0.239 -1.706 1.675
P 0.087 -1.939 -0.120
C -1.606 -1.614 -0.760
C 0.892 -0.335 -0.507
C 0.409 0.868 -0.192
C 1.118 2.128 -0.519
O 0.240 3.015 -1.108
Br 1.825 2.901 1.184
H -0.834 -2.546 2.031
H 0.705 -1.702 2.218
H -0.772 -0.779 1.884
H -2.249 -2.445 -0.472
H -2.029 -0.688 -0.371
H -1.582 -1.564 -1.848
H 1.843 -0.388 -1.026
H -0.534 1.000 0.327
H 2.022 1.961 -1.099
H 0.705 3.834 -1.297

**CP(C)/C=C\[C@@H](O)Br**

conformer,shape,energy above the lowest (eV)
1,C1-P2-C4-C5 149°; C4-C5-C6-O7 -32°; C5-C6-O7-H18 43°,0.000
2,C1-P2-C4-C5 105°; C4-C5-C6-O7 146°; C5-C6-O7-H18 -178°,0.029
3,C1-P2-C4-C5 -156°; C4-C5-C6-O7 133°; C5-C6-O7-H18 -50°,0.203
4,C1-P2-C4-C5 -57°; C4-C5-C6-O7 134°; C5-C6-O7-H18 179°,0.268

18
CP(C)/C=C\[C@@H](O)Br conformer 1, 0.000 eV
C 0.911 -1.922 -1.253
P 0.727 -0.235 -0.567
C -0.026 0.629 -1.996
C -0.766 -0.463 0.441
C -1.038 0.202 1.570
C -0.156 1.175 2.289
O 1.191 0.996 2.237
Br -0.685 2.988 1.558
H 1.238 -2.603 -0.470
H -0.026 -2.284 -1.677
H 1.671 -1.910 -2.033
H -0.341 1.622 -1.679
H 0.720 0.736 -2.783
H -0.886 0.085 -2.387
H -1.535 -1.128 0.054
H -2.010 0.077 2.035
H -0.442 1.271 3.330
H 1.454 0.763 1.330

18
CP(C)/C=C\[C@@H](O)Br conformer 2, 0.029 eV
C 0.835 -0.980 1.738
P -0.582 -0.730 0.593
C -1.867 -0.243 1.810
C -0.138 0.927 -0.014
C 0.373 1.172 -1.226
C 0.597 0.132 -2.258
O 0.384 0.678 -3.505
Br 2.493 -0.506 -2.101
H 1.742 -1.123 1.153
H 0.970 -0.132 2.410
H 0.659 -1.879 2.329
H -2.766 0.078 1.286
H -2.122 -1.106 2.423
H -1.524 0.563 2.460
H -0.254 1.766 0.667
H 0.669 2.171 -1.524
H 0.035 -0.780 -2.073
H 0.496 -0.009 -4.168

18
CP(C)/C=C\[C@@H](O)Br conformer 3, 0.203 eV
C 1.313 -0.212 -2.189
P 0.950 0.326 -0.472
C 1.923 -0.934 0.449
C -0.696 -0.434 -0.296
C -1.641 -0.018 0.557
C -1.507 1.165 1.447
O -2.640 1.991 1.418
Br -1.345 0.547 3.292
H 1.144 -1.281 -2.326
H 0.686 0.341 -2.886
H 2.353 0.013 -2.420
H 2.985 -0.736 0.305
H 1.699 -0.852 1.511
H 1.701 -1.947 0.113
H -0.912 -1.312 -0.901
H -2.586 -0.543 0.643
H -0.589 1.720 1.265
H -2.839 2.166 0.493

18
CP(C)/C=C\[C@@H](O)Br conformer 4, 0.268 eV
C -0.402 1.593 -1.350
P 0.899 1.585 -0.048
C -0.130 1.466 1.472
C 1.604 -0.102 -0.225
C 1.055 -1.321 -0.166
C -0.373 -1.643 0.063
O -0.767 -2.600 -0.851
Br -0.555 -2.359 1.921
H 0.074 1.502 -2.325
H -0.911 2.557 -1.313
H -1.143 0.802 -1.248
H -0.570 2.448 1.647
H -0.929 0.728 1.433
H 0.514 1.231 2.318
H 2.672 -0.085 -0.414
H 1.674 -2.201 -0.305
H -1.026 -0.778 0.081
H -1.687 -2.823 -0.688

**CP(C)/C=C/[C@@H](O)C1CC1**

conformer,shape,energy above the lowest (eV)
1,C1-P2-C4-C5 128°; C4-C5-C6-O7 -3°; C5-C6-O7-H20 168°; C5-C6-C8-C9 157°,0.000
2,C1-P2-C4-C5 133°; C4-C5-C6-O7 121°; C5-C6-O7-H20 -51°; C5-C6-C8-C9 156°,0.027
3,C1-P2-C4-C5 -127°; C4-C5-C6-O7 120°; C5-C6-O7-H20 -51°; C5-C6-C8-C9 -152°,0.029
4,C1-P2-C4-C5 129°; C4-C5-C6-O7 -120°; C5-C6-O7-H20 46°; C5-C6-C8-C9 -87°,0.068

**CP(C)/C=C\[C@@H](O)C1CC1**

conformer,shape,energy above the lowest (eV)
1,C1-P2-C4-C5 119°; C4-C5-C6-O7 130°; C5-C6-O7-H20 -58°; C5-C6-C8-C9 157°,0.000
2,C1-P2-C4-C5 143°; C4-C5-C6-O7 -35°; C5-C6-O7-H20 45°; C5-C6-C8-C9 -92°,0.021
3,C1-P2-C4-C5 173°; C4-C5-C6-O7 125°; C5-C6-O7-H20 165°; C5-C6-C8-C9 159°,0.032
4,C1-P2-C4-C5 86°; C4-C5-C6-O7 125°; C5-C6-O7-H20 -58°; C5-C6-C8-C9 -82°,0.035
5,C1-P2-C4-C5 166°; C4-C5-C6-O7 8°; C5-C6-O7-H20 -53°; C5-C6-C8-C9 -85°,0.039

**CP(C)/C=C/[C@@H](O)C1CCC1**

conformer,shape,energy above the lowest (eV)
1,C1-P2-C4-C5 133°; C4-C5-C6-O7 126°; C5-C6-O7-H21 -56°; C5-C6-C8-C9 173°,0.000
2,C1-P2-C4-C5 -124°; C4-C5-C6-O7 127°; C5-C6-O7-H21 -55°; C5-C6-C8-C9 172°,0.000
3,C1-P2-C4-C5 -126°; C4-C5-C6-O7 123°; C5-C6-O7-H21 -54°; C5-C6-C8-C9 -171°,0.007
4,C1-P2-C4-C5 127°; C4-C5-C6-O7 1°; C5-C6-O7-H21 57°; C5-C6-C8-C9 -175°,0.022